## Enthalpies of homolysis, calculated (isolated molecules, 298.15 K, from a machine-learned potential, ±0.5 kcal/mol)

### CN(C)C=CC=C=O

bond	radicals formed	enthalpy of homolysis (kcal/mol)
C-N	methyl radical ([CH3]) + C[N]C=CC=C=O	59.8
C-N	C[N]C + [CH]=CC=C=O	95.1
C-C	[CH]=CN(C)C + [CH]=C=O	106.5
C-H	[CH2]N(C)C=CC=C=O + hydrogen atom ([H])	90.6
C-H	CN(C)[C]=CC=C=O + hydrogen atom ([H])	105.0
C-H	CN(C)C=[C]C=C=O + hydrogen atom ([H])	104.5
C-H	CN(C)C=C[C]=C=O + hydrogen atom ([H])	85.7

### COC=CC=C=O

bond	radicals formed	enthalpy of homolysis (kcal/mol)
C-O	methyl radical ([CH3]) + [O]C=CC=C=O	51.4
C-O	methoxy radical (C[O]) + [CH]=CC=C=O	100.7
C-C	[CH]=COC + [CH]=C=O	106.9
C-H	[CH2]OC=CC=C=O + hydrogen atom ([H])	97.0
C-H	CO[C]=CC=C=O + hydrogen atom ([H])	109.9
C-H	COC=[C]C=C=O + hydrogen atom ([H])	104.9
C-H	COC=C[C]=C=O + hydrogen atom ([H])	91.0

### CP(C)C=CC=C=O

bond	radicals formed	enthalpy of homolysis (kcal/mol)
C-P	methyl radical ([CH3]) + C[P]C=CC=C=O	68.7
C-P	C[P]C + [CH]=CC=C=O	86.6
C-C	[CH]=CP(C)C + [CH]=C=O	106.8
C-H	[CH2]P(C)C=CC=C=O + hydrogen atom ([H])	97.6
C-H	CP(C)[C]=CC=C=O + hydrogen atom ([H])	102.7
C-H	CP(C)C=[C]C=C=O + hydrogen atom ([H])	105.3
C-H	CP(C)C=C[C]=C=O + hydrogen atom ([H])	96.2